Calculated bonds broken and formed (isolated molecules, 298.15 K, bond dissociation enthalpies in kcal/mol, from a machine-learned potential, ±0.5 kcal/mol)

SC1C=CC=CC=C1 + hydrogen chloride (Cl) -> SC1(Cl)C=CC=CC=C1 + hydrogen ([H][H]); broken C-H in SC1C=CC=CC=C1 72.2, Cl-H in hydrogen chloride (Cl) 103.0; formed C-Cl in SC1(Cl)C=CC=CC=C1 54.2, H-H in hydrogen ([H][H]) 104.1; ΔH 175.2 - 158.3 = 16.9 kcal/mol

COC(=O)CC(C)CO + chlorine (ClCl) -> COC(=O)Cl + CC(CO)CCl; broken C-C in COC(=O)CC(C)CO 95.2, Cl-Cl in chlorine (ClCl) 57.8; formed C-Cl in COC(=O)Cl 86.0, C-Cl in CC(CO)CCl 85.7; ΔH 153.0 - 171.7 = -18.7 kcal/mol